# Calculated tautomeric equilibria (gas phase, 298.15 K, from a machine-learned potential, ±0.3 kcal/mol)

tautomer A       tautomer B     ΔH (A to B) (kcal/mol)  ΔG (A to B) (kcal/mol)
CC(C)=C1NC=CO1   CC(C)c1ncco1   -24.7                   -24.1
CN(C)CC#CO       CN(C)CC=C=O    -30.9                   -30.0
CC(N=O)S(C)=O    CC(=NO)S(C)=O  -16.3                   -16.0
CSc1ccc[nH]c1=S  CSc1cccnc1S    -2.6                    -2.8